## Geometry and vibrations of O=C(O)c1cc(F)no1, C4H2FNO3, calculated (isolated molecules, Å, at the energy minimum)

11
O=C(O)c1cc(F)no1
O -0.208 -1.352 0.224
N 1.073 -1.855 0.371
C 1.157 0.391 -0.007
H -3.221 0.572 -0.270
C 1.848 -0.817 0.231
C -0.132 -0.028 0.002
F 3.150 -0.960 0.315
O -1.367 1.934 -0.385
H 1.539 1.382 -0.158
O -2.467 -0.015 -0.130
C -1.372 0.748 -0.192

Frequencies (harmonic, cm-1): 68, 146, 164, 366, 368, 429, 536, 560, 647, 668, 684, 739, 780, 839, 974, 990, 1058, 1106, 1198, 1283, 1396, 1489, 1552, 1663, 1813, 3303, 3772
Zero-point energy: 171 kJ/mol
Entropy at 298.15 K (vibrations below 60 cm^-1 counted as 60): 355.8 J/(mol K)
Rotational constants (GHz): 4.787, 1.033, 0.850